## Bonds broken and formed (calculated, isolated molecules, 298.15 K, bond dissociation enthalpies in kcal/mol, ±0.6 kcal/mol)

CCCNC(=O)c1cccc(CO)c1 + ClCl -> Cl + O=C(NCCCCl)c1cccc(CO)c1
Broken: H-C in CCCNC(=O)c1cccc(CO)c1 101.7, Cl-Cl in ClCl 57.8
Formed: H-Cl in Cl 103.0, C-Cl in O=C(NCCCCl)c1cccc(CO)c1 86.3
ΔH = 159.5 - 189.3 = -29.8 kcal/mol